Enthalpies of isomers, computed (gas phase, 298.15 K, from a machine-learned potential, ±0.013 eV)

**C15H23N5O4**

isomer,relative enthalpy (eV)
COCCc1nc(NC(=O)[C@H]2NC[C@@H]2OC(C)=O)cc(NN)c1C,0.094
COCCc1nc(NC(=O)[C@H]2NC[C@H]2OC(C)=O)cc(NN)c1C,0.000

**C16H21FS3**

isomer,relative enthalpy (eV)
CS[C@H]1CCc2cccc(S[C@@H]3CCSCC[C@@H]3F)c21,0.000
CS[C@H]1CCc2cccc(S[C@H]3CCSCC[C@H]3F)c21,0.059
CS[C@H]1CCc2cccc(S[C@H]3CCSCC[C@@H]3F)c21,0.081
CS[C@H]1CCc2cccc(S[C@@H]3CCSCC[C@H]3F)c21,0.025

**C12H20N2O4SSi**

isomer,relative enthalpy (eV)
C[Si](C)(CCCO)c1cc(/C=N/O)cc(S(N)(=O)=O)c1,0.018
C[Si](C)(CCCO)c1cc(/C=N\O)cc(S(N)(=O)=O)c1,0.000